Computed conformers (isolated molecules, atoms numbered as in the SMILES, hydrogens last, ±0.1 kcal/mol)

**O=S(=O)(Nc1ccccc1)c1cc(F)ncn1**

conformer: shape, energy above the lowest (kcal/mol)
1: O1-S2-N4-C5 172°; S2-N4-C5-C6 66°; O1-S2-C11-C12 120°, 0.00
2: O1-S2-N4-C5 178°; S2-N4-C5-C6 53°; O1-S2-C11-C12 5°, 2.42
3: O1-S2-N4-C5 51°; S2-N4-C5-C6 129°; O1-S2-C11-C12 133°, 2.44
4: O1-S2-N4-C5 48°; S2-N4-C5-C6 132°; O1-S2-C11-C12 124°, 2.45

**CO[C@@H](C=O)/C=C/C(C)(C)C**

1: C1-O2-C3-C4 73°; O2-C3-C4-O5 -150°; O2-C3-C6-C7 -5°; C6-C7-C8-C9 123°, 0.00
2: C1-O2-C3-C4 161°; O2-C3-C4-O5 -156°; O2-C3-C6-C7 -13°; C6-C7-C8-C9 123°, 0.04
3: C1-O2-C3-C4 168°; O2-C3-C4-O5 156°; O2-C3-C6-C7 119°; C6-C7-C8-C9 121°, 0.20
4: C1-O2-C3-C4 70°; O2-C3-C4-O5 -135°; O2-C3-C6-C7 134°; C6-C7-C8-C9 122°, 0.73